**Computed deprotonation enthalpies (gas phase, 298.15 K, ±0.5 kcal/mol)**

CP(C)CC(=N)N:

| ion formed | atom | deprotonation enthalpy (kcal/mol) |
| --- | --- | --- |
| CP(C)CC(=N)[NH-] | N | 363.1 |

CS(=O)C(=N)CCN:

| ion formed | atom | deprotonation enthalpy (kcal/mol) |
| --- | --- | --- |
| [CH2-]S(=O)C(=N)CCN | C | 362.8 |
| CS(=O)C(=N)CC[NH-] | N | 373.8 |

CSC(=N)CB(O)O:

| ion formed | atom | deprotonation enthalpy (kcal/mol) |
| --- | --- | --- |
| CSC(=N)CB([O-])O | O | 355.8 |

C[Si](C)(C)C(=N)CS:

| ion formed | atom | deprotonation enthalpy (kcal/mol) |
| --- | --- | --- |
| C[Si](C)(C)C(=N)C[S-] | S | 343.3 |

N#CCC(=N)CC(N)=O:

| ion formed | atom | deprotonation enthalpy (kcal/mol) |
| --- | --- | --- |
| N#C[CH-]C(=N)CC(N)=O | C | 333.2 |
| N#CCC(=N)[CH-]C(N)=O | C | 342.1 |
| N#CCC(=N)CC([NH-])=O | N | 345.5 |

N#CCCC(=N)C1CO1:

| ion formed | atom | deprotonation enthalpy (kcal/mol) |
| --- | --- | --- |
| N#C[CH-]CC(=N)C1CO1 | C | 364.5 |